## Electron affinities of radicals, computed (gas phase, 298.15 K, ±0.02 eV)

| radical | anion | electron affinity (eV) |
| --- | --- | --- |
| CC(C)(C)c1cc(C[NH])on1 | CC(C)(C)c1cc(C[NH-])on1 | 1.267 |
| CC(C)(C)CC(=O)[CH]F | CC(C)(C)CC(=O)[CH-]F | 1.849 |
| CC(C)(C)[CH]C(=O)CF | CC(C)(C)[CH-]C(=O)CF | 2.110 |
| CCC[N]C(=O)c1cccc(C(C)C)c1 | CCC[N-]C(=O)c1cccc(C(C)C)c1 | 2.897 |
| [C]#Cc1cccc(C=CCC)c1 | [C-]#Cc1cccc(C=CCC)c1 | 3.198 |